## Bonds broken and formed (computed, isolated molecules, 298.15 K, bond dissociation enthalpies in kcal/mol, machine-learned potential, ±0.6 kcal/mol)

N#Cc1ccc(-c2cccc(Br)c2)cc1 + hydrogen fluoride (F) → N#Cc1ccc(F)cc1 + bromobenzene (Brc1ccccc1)
Broken: C-C in N#Cc1ccc(-c2cccc(Br)c2)cc1 118.4, F-H in hydrogen fluoride (F) 136.3
Formed: C-F in N#Cc1ccc(F)cc1 126.5, C-H in bromobenzene (Brc1ccccc1) 112.8
ΔH = 254.7 - 239.3 = 15.4 kcal/mol